# Computed conformers (gas phase, atoms numbered as in the SMILES, hydrogens last, ±0.004 eV)

## NCOC(=O)NCC(=O)O

conformer	shape	energy above the lowest (eV)
1	H11-N1-C2-O3 -61°; N1-C2-O3-C4 -178°; C2-O3-C4-O5 0°; O3-C4-N6-C7 -167°; C4-N6-C7-C8 74°	0.000
2	H11-N1-C2-O3 61°; N1-C2-O3-C4 -180°; C2-O3-C4-O5 0°; O3-C4-N6-C7 -1°; C4-N6-C7-C8 -179°	0.002
3	H11-N1-C2-O3 61°; N1-C2-O3-C4 -178°; C2-O3-C4-O5 -2°; O3-C4-N6-C7 -18°; C4-N6-C7-C8 -66°	0.010
4	H11-N1-C2-O3 -61°; N1-C2-O3-C4 -180°; C2-O3-C4-O5 -1°; O3-C4-N6-C7 178°; C4-N6-C7-C8 -180°	0.045
5	H11-N1-C2-O3 -61°; N1-C2-O3-C4 -180°; C2-O3-C4-O5 1°; O3-C4-N6-C7 16°; C4-N6-C7-C8 61°	0.047

## C=Cc1cncc(NC(=O)N[C@@H]2COC[C@@H]3CC[C@@H]32)c1

conformer	shape	energy above the lowest (eV)
1	C1-C2-C3-C4 -179°; C6-C7-N8-C9 166°; C7-N8-C9-O10 6°; N8-C9-N11-C12 -178°; C9-N11-C12-C13 -149°	0.000
2	C1-C2-C3-C4 -16°; C6-C7-N8-C9 -173°; C7-N8-C9-O10 -2°; N8-C9-N11-C12 -177°; C9-N11-C12-C13 -150°	0.028
3	C1-C2-C3-C4 -17°; C6-C7-N8-C9 -8°; C7-N8-C9-O10 -2°; N8-C9-N11-C12 -177°; C9-N11-C12-C13 -152°	0.092
4	C1-C2-C3-C4 -177°; C6-C7-N8-C9 173°; C7-N8-C9-O10 -1°; N8-C9-N11-C12 -171°; C9-N11-C12-C13 -158°	0.116
5	C1-C2-C3-C4 177°; C6-C7-N8-C9 -176°; C7-N8-C9-O10 0°; N8-C9-N11-C12 173°; C9-N11-C12-C13 -67°	0.126

## C=Cc1cncc(NC(=O)N[C@@H]2COC[C@H]3CC[C@@H]32)c1

conformer	shape	energy above the lowest (eV)
1	C1-C2-C3-C4 178°; C6-C7-N8-C9 -179°; C7-N8-C9-O10 0°; N8-C9-N11-C12 -173°; C9-N11-C12-C13 -166°; N11 on C12 axial; C17 on C16 equatorial; C18 on C19 equatorial	0.000
2	C1-C2-C3-C4 2°; C6-C7-N8-C9 167°; C7-N8-C9-O10 8°; N8-C9-N11-C12 16°; C9-N11-C12-C13 -175°; N11 on C12 axial; C17 on C16 equatorial; C18 on C19 equatorial	0.069
3	C1-C2-C3-C4 -179°; C6-C7-N8-C9 -17°; C7-N8-C9-O10 1°; N8-C9-N11-C12 -171°; C9-N11-C12-C13 -169°; N11 on C12 axial; C17 on C16 equatorial; C18 on C19 equatorial	0.070
4	C1-C2-C3-C4 17°; C6-C7-N8-C9 -169°; C7-N8-C9-O10 -1°; N8-C9-N11-C12 170°; C9-N11-C12-C13 -83°; N11 on C12 axial; C17 on C16 equatorial; C18 on C19 equatorial	0.074
5	C1-C2-C3-C4 -17°; C6-C7-N8-C9 -12°; C7-N8-C9-O10 0°; N8-C9-N11-C12 -171°; C9-N11-C12-C13 -168°; N11 on C12 axial; C17 on C16 equatorial; C18 on C19 equatorial	0.090

## C#COB(CS(=O)(=O)c1ncco1)OC

conformer	shape	energy above the lowest (eV)
1	C2-O3-B4-C5 -178°; O3-B4-C5-S6 122°; B4-C5-S6-O7 -149°; C5-S6-C9-N10 22°; O3-B4-O14-C15 179°	0.000
2	C2-O3-B4-C5 -1°; O3-B4-C5-S6 -155°; B4-C5-S6-O7 -175°; C5-S6-C9-N10 -45°; O3-B4-O14-C15 3°	0.003
3	C2-O3-B4-C5 1°; O3-B4-C5-S6 180°; B4-C5-S6-O7 -68°; C5-S6-C9-N10 2°; O3-B4-O14-C15 0°	0.029
4	C2-O3-B4-C5 168°; O3-B4-C5-S6 -62°; B4-C5-S6-O7 -173°; C5-S6-C9-N10 53°; O3-B4-O14-C15 -1°	0.117
5	C2-O3-B4-C5 -168°; O3-B4-C5-S6 -162°; B4-C5-S6-O7 62°; C5-S6-C9-N10 0°; O3-B4-O14-C15 6°	0.158

## CC(C)[C@@H]1N[C@@H](C(=O)c2n[nH]c3c2CCCC3)C[C@@H]2NCCC[C@H]21

conformer	shape	energy above the lowest (eV)
1	C1-C2-C4-N5 -61°; N5-C6-C7-O8 131°; C6-C7-C9-N10 -11°; C2 on C4 equatorial; C7 on C6 axial; N20 on C19 equatorial; C23 on C24 equatorial; C18 on C19 equatorial; C4 on C24 equatorial; hydrogen bond N5-H···N10 2.20 Å	0.000
2	C1-C2-C4-N5 -58°; N5-C6-C7-O8 4°; C6-C7-C9-N10 8°; C2 on C4 equatorial; C7 on C6 axial; N20 on C19 equatorial; C23 on C24 equatorial; C18 on C19 equatorial; C4 on C24 equatorial	0.056
3	C1-C2-C4-N5 -171°; N5-C6-C7-O8 26°; C6-C7-C9-N10 7°	0.237
4	C1-C2-C4-N5 67°; N5-C6-C7-O8 117°; C6-C7-C9-N10 -1°; hydrogen bond N5-H···N10 2.27 Å	0.311

## CC(C)[C@@H]1N[C@@H](C(=O)c2n[nH]c3c2CCCC3)C[C@H]2NCCC[C@H]21

conformer	shape	energy above the lowest (eV)
1	C1-C2-C4-N5 60°; N5-C6-C7-O8 116°; C6-C7-C9-N10 -4°	0.000
2	C1-C2-C4-N5 52°; N5-C6-C7-O8 7°; C6-C7-C9-N10 12°	0.001
3	C1-C2-C4-N5 51°; N5-C6-C7-O8 8°; C6-C7-C9-N10 5°	0.016
4	C1-C2-C4-N5 52°; N5-C6-C7-O8 6°; C6-C7-C9-N10 9°	0.016
5	C1-C2-C4-N5 59°; N5-C6-C7-O8 4°; C6-C7-C9-N10 11°	0.021